Computed bond strengths (isolated molecules, 298.15 K, ±2 kJ/mol)

CCC1CC(C(C)(C)C)CO1

bond: radicals formed; bond dissociation enthalpy (kJ/mol)
C-C: CCC1C[CH]CO1 + C[C](C)C; 348.7
C-C: [CH2]C + CC(C)(C)C1C[CH]OC1; 357.7
C-C: CCC1CC([C](C)C)CO1 + [CH3]; 362.9
C-C: [CH3] + [CH2]C1CC(C(C)(C)C)CO1; 379.7
C-H: CCC1CC(C(C)(C)C)[CH]O1 + [H]; 387.6
C-H: CC[C]1CC(C(C)(C)C)CO1 + [H]; 390.0
C-H: CCC1C[C](C(C)(C)C)CO1 + [H]; 400.2
C-H: CCC1[CH]C(C(C)(C)C)CO1 + [H]; 410.1
C-H: C[CH]C1CC(C(C)(C)C)CO1 + [H]; 418.1
C-H: [CH2]C(C)(C)C1COC(CC)C1 + [H]; 423.1
C-H: [CH2]CC1CC(C(C)(C)C)CO1 + [H]; 425.5

[SiH3]c1ccccn1

Si-H: [SiH2]c1ccccn1 + [H]; 378.9
C-Si: [SiH3] + [c]1ccccn1; 381.9
C-H: [SiH3]c1ccc[c]n1 + [H]; 447.4
C-H: [SiH3]c1c[c]ccn1 + [H]; 466.0
C-H: [SiH3]c1[c]cccn1 + [H]; 470.0
C-H: [SiH3]c1cc[c]cn1 + [H]; 472.0

C=CCC=CCBr

C-Br: [CH2]C=CCC=C + [Br]; 236.7
C-H: C=C[CH]C=CCBr + [H]; 313.2
C-C: [CH]=C + [CH2]C=CCBr; 355.3
C-H: C=CCC=C[CH]Br + [H]; 362.2
C-C: [CH2]C=C + [CH]=CCBr; 365.0
C-C: [CH]=CCC=C + [CH2]Br; 424.4
C-H: C=CCC=[C]CBr + [H]; 450.5
C-H: C=[C]CC=CCBr + [H]; 452.4
C-H: C=CC[C]=CCBr + [H]; 456.4
C-H: [CH]=CCC=CCBr + [H]; 465.4

NC(C(=O)NCCO)C(F)(F)F

C-C: N[CH]C(F)(F)F + O=[C]NCCO; 329.5
C-C: [CH2]NC(=O)C(N)C(F)(F)F + [CH2]O; 340.6
C-H: N[C](C(=O)NCCO)C(F)(F)F + [H]; 343.3
C-C: N[CH]C(=O)NCCO + F[C](F)F; 349.1
C-N: [NH2] + O=C([CH]C(F)(F)F)NCCO; 360.6
C-H: NC(C(=O)NC[CH]O)C(F)(F)F + [H]; 387.7
C-H: NC(C(=O)N[CH]CO)C(F)(F)F + [H]; 394.1
C-O: [CH2]CNC(=O)C(N)C(F)(F)F + [OH]; 401.9
C-N: NC([C]=O)C(F)(F)F + [NH]CCO; 414.2
C-N: [NH]C(=O)C(N)C(F)(F)F + [CH2]CO; 418.6
N-H: [NH]C(C(=O)NCCO)C(F)(F)F + [H]; 430.2
O-H: NC(C(=O)NCC[O])C(F)(F)F + [H]; 440.7
N-H: NC(C(=O)[N]CCO)C(F)(F)F + [H]; 462.7
C-F: NC([C](F)F)C(=O)NCCO + [F]; 523.9

COC(=O)C(CF)C(=O)NCCN

C-C: [CH2]NC(=O)C(CF)C(=O)OC + [CH2]N; 322.3
C-C: COC(=O)[CH]CF + NCCN[C]=O; 342.8
C-C: COC(=O)[CH]C(=O)NCCN + [CH2]F; 347.4
C-C: CO[C]=O + NCCNC(=O)[CH]CF; 366.3
C-N: [CH2]CNC(=O)C(CF)C(=O)OC + [NH2]; 366.7
C-O: [CH3] + NCCNC(=O)C(CF)C([O])=O; 376.6
C-H: COC(=O)[C](CF)C(=O)NCCN + [H]; 387.1
C-H: COC(=O)C(CF)C(=O)N[CH]CN + [H]; 387.9
C-H: COC(=O)C(CF)C(=O)NC[CH]N + [H]; 390.7
N-H: COC(=O)C(CF)C(=O)NCC[NH] + [H]; 419.1
C-H: [CH2]OC(=O)C(CF)C(=O)NCCN + [H]; 419.5
C-N: COC(=O)C([C]=O)CF + [NH]CCN; 420.5
C-N: COC(=O)C(CF)C([NH])=O + [CH2]CN; 421.8
C-H: COC(=O)C([CH]F)C(=O)NCCN + [H]; 423.9
C-O: C[O] + NCCNC(=O)C([C]=O)CF; 425.3
N-H: COC(=O)C(CF)C(=O)[N]CCN + [H]; 460.5
C-F: [CH2]C(C(=O)NCCN)C(=O)OC + [F]; 472.9

C#Cc1ccnc(Cc2ccccc2)c1

C-H: C#Cc1ccnc([CH]c2ccccc2)c1 + [H]; 342.8
C-C: C#Cc1c[c]ncc1 + [CH2]c1ccccc1; 367.2
C-C: C#Cc1ccnc([CH2])c1 + [c]1ccccc1; 385.1
C-H: C#Cc1c[c]nc(Cc2ccccc2)c1 + [H]; 449.9
C-H: C#Cc1ccnc(Cc2[c]cccc2)c1 + [H]; 470.6
C-H: C#Cc1ccnc(Cc2c[c]ccc2)c1 + [H]; 470.7
C-H: C#Cc1ccnc(Cc2cc[c]cc2)c1 + [H]; 472.2
C-H: C#Cc1[c]c(Cc2ccccc2)ncc1 + [H]; 477.7
C-H: C#Cc1[c]cnc(Cc2ccccc2)c1 + [H]; 480.5
C-H: [C]#Cc1ccnc(Cc2ccccc2)c1 + [H]; 555.0
C-C: [C]#C + [c]1ccnc(Cc2ccccc2)c1; 579.4